Computed bond dissociation enthalpies (isolated molecules, 298.15 K, from a machine-learned potential, ±2 kJ/mol)

C=CC(CF)S(C)=O:

bond: radicals formed, bond dissociation enthalpy (kJ/mol)
C-C: [CH]=C + CS(=O)[CH]CF, 420.0
C-C: C=C[CH]S(C)=O + [CH2]F, 320.0
C-F: [CH2]C(C=C)S(C)=O + [F], 462.4
C-S: C=C[CH]CF + C[S]=O, 164.9
C-S: C=CC(CF)[S]=O + [CH3], 229.2
C-H: [CH]=CC(CF)S(C)=O + [H], 465.7
C-H: C=[C]C(CF)S(C)=O + [H], 458.4
C-H: C=C[C](CF)S(C)=O + [H], 356.6
C-H: C=CC([CH]F)S(C)=O + [H], 412.4
C-H: [CH2]S(=O)C(C=C)CF + [H], 423.7

NCC(O)CC1CC1:

C-N: [NH2] + [CH2]C(O)CC1CC1, 371.3
C-C: [CH2]N + O[CH]CC1CC1, 340.7
C-O: NC[CH]CC1CC1 + [OH], 414.2
C-C: NC[CH]O + [CH2]C1CC1, 347.3
C-C: [CH2]C(O)CN + [CH]1CC1, 415.9
N-H: [NH]CC(O)CC1CC1 + [H], 419.6
C-H: N[CH]C(O)CC1CC1 + [H], 391.3
C-H: NC[C](O)CC1CC1 + [H], 391.4
O-H: NCC([O])CC1CC1 + [H], 451.0
C-H: NCC(O)[CH]C1CC1 + [H], 412.1
C-H: NCC(O)C[C]1CC1 + [H], 443.7
C-H: NCC(O)CC1[CH]C1 + [H], 455.6

CC(=O)c1ccnc(CO)c1:

C-C: [CH3] + O=[C]c1ccnc(CO)c1, 360.7
C-C: C[C]=O + OCc1c[c]ccn1, 401.7
C-C: CC(=O)c1c[c]ncc1 + [CH2]O, 409.3
C-O: [CH2]c1cc(C(C)=O)ccn1 + [OH], 353.2
C-H: [CH2]C(=O)c1ccnc(CO)c1 + [H], 403.6
C-H: CC(=O)c1[c]cnc(CO)c1 + [H], 474.6
C-H: CC(=O)c1c[c]nc(CO)c1 + [H], 454.8
C-H: CC(=O)c1ccnc([CH]O)c1 + [H], 330.8
O-H: CC(=O)c1ccnc(C[O])c1 + [H], 443.7
C-H: CC(=O)c1[c]c(CO)ncc1 + [H], 470.5

CC(C)(C)c1ccc(CO)cn1:

C-C: [CH3] + C[C](C)c1ccc(CO)cn1, 317.2
C-C: C[C](C)C + OCc1cc[c]nc1, 402.0
C-C: CC(C)(C)c1cc[c]cn1 + [CH2]O, 418.2
C-O: [CH2]c1ccc(C(C)(C)C)nc1 + [OH], 340.3
C-H: [CH2]C(C)(C)c1ccc(CO)cn1 + [H], 427.8
C-H: CC(C)(C)c1[c]cc(CO)cn1 + [H], 466.9
C-H: CC(C)(C)c1c[c]c(CO)cn1 + [H], 469.7
C-H: CC(C)(C)c1ccc([CH]O)cn1 + [H], 348.2
O-H: CC(C)(C)c1ccc(C[O])cn1 + [H], 440.6
C-H: CC(C)(C)c1ccc(CO)[c]n1 + [H], 444.4

C#CCOC(=O)OCC:

C-C: [C]#C + [CH2]OC(=O)OCC, 506.4
C-O: C#C[CH2] + CCOC([O])=O, 311.1
C-O: C#CC[O] + CCO[C]=O, 425.7
C-O: C#CCO[C]=O + CC[O], 430.0
C-O: C#CCOC([O])=O + [CH2]C, 379.1
C-C: C#CCOC(=O)O[CH2] + [CH3], 381.0
C-H: [C]#CCOC(=O)OCC + [H], 559.0
C-H: C#C[CH]OC(=O)OCC + [H], 366.3
C-H: C#CCOC(=O)O[CH]C + [H], 411.3
C-H: C#CCOC(=O)OC[CH2] + [H], 431.3

CC(C)C1CC(C(C)(C)C)OC1=O:

C-C: [CH3] + C[CH]C1CC(C(C)(C)C)OC1=O, 370.0
C-C: C[CH]C + CC(C)(C)C1C[CH]C(=O)O1, 348.6
C-C: CC(C)C1C[CH]OC1=O + C[C](C)C, 364.0
C-C: C[C](C)C1CC(C(C)C)C(=O)O1 + [CH3], 368.1
C-H: [CH2]C(C)C1CC(C(C)(C)C)OC1=O + [H], 428.6
C-H: C[C](C)C1CC(C(C)(C)C)OC1=O + [H], 405.9
C-H: CC(C)[C]1CC(C(C)(C)C)OC1=O + [H], 382.4
C-H: CC(C)C1[CH]C(C(C)(C)C)OC1=O + [H], 410.0
C-H: CC(C)C1C[C](C(C)(C)C)OC1=O + [H], 401.7
C-H: [CH2]C(C)(C)C1CC(C(C)C)C(=O)O1 + [H], 428.6

COCOC(=O)CCl:

C-O: [CH3] + [O]COC(=O)CCl, 347.9
C-O: C[O] + [CH2]OC(=O)CCl, 374.1
C-O: [CH2]OC + [O]C(=O)CCl, 378.7
C-O: COC[O] + O=[C]CCl, 398.1
C-C: COCO[C]=O + [CH2]Cl, 362.0
C-Cl: [CH2]C(=O)OCOC + [Cl], 321.4
C-H: [CH2]OCOC(=O)CCl + [H], 411.4
C-H: CO[CH]OC(=O)CCl + [H], 412.8
C-H: COCOC(=O)[CH]Cl + [H], 383.1

CCC1CC(F)CCC1=O:

C-C: [CH3] + [CH2]C1CC(F)CCC1=O, 375.6
C-C: [CH2]C + O=C1[CH]CC(F)CC1, 339.0
C-F: CCC1C[CH]CCC1=O + [F], 481.8
C-H: [CH2]CC1CC(F)CCC1=O + [H], 425.1
C-H: C[CH]C1CC(F)CCC1=O + [H], 415.1
C-H: CC[C]1CC(F)CCC1=O + [H], 371.1
C-H: CCC1[CH]C(F)CCC1=O + [H], 418.0
C-H: CCC1C[C](F)CCC1=O + [H], 415.6
C-H: CCC1CC(F)[CH]CC1=O + [H], 417.6
C-H: CCC1CC(F)C[CH]C1=O + [H], 388.7